Conformers of CO[C@@H]1[C@@H](NS(=O)(=O)c2cccc(C#N)c2)CC[C@@H]1C(F)F (calculated, gas phase, atoms numbered as in the SMILES, hydrogens last, from a machine-learned potential, ±0.4 kJ/mol):

conformer  shape                                                                                             energy above the lowest (kJ/mol)
1          C1-O2-C3-C4 -88°; C3-C4-N5-S6 -71°; C4-N5-S6-O7 -150°; N5-S6-C9-C10 -117°; C18-C19-C20-F21 63°    0.0
2          C1-O2-C3-C4 -87°; C3-C4-N5-S6 -88°; C4-N5-S6-O7 51°; N5-S6-C9-C10 -84°; C18-C19-C20-F21 62°       0.9
3          C1-O2-C3-C4 -78°; C3-C4-N5-S6 -150°; C4-N5-S6-O7 -30°; N5-S6-C9-C10 -111°; C18-C19-C20-F21 61°    5.3
4          C1-O2-C3-C4 -78°; C3-C4-N5-S6 -148°; C4-N5-S6-O7 -164°; N5-S6-C9-C10 -115°; C18-C19-C20-F21 178°  5.4
5          C1-O2-C3-C4 -67°; C3-C4-N5-S6 -144°; C4-N5-S6-O7 -174°; N5-S6-C9-C10 -85°; C18-C19-C20-F21 -52°   5.4